**Proton affinities, calculated (isolated molecules, 298.15 K, ±0.5 kcal/mol)**

CCc1nnno1:

ion formed	atom	proton affinity (kcal/mol)
CCc1[nH+]nno1	N	195.1
CCc1n[nH+]no1	N	186.4
CCc1nn[nH+]o1	N	175.9

CCc1nnns1:

ion formed	atom	proton affinity (kcal/mol)
CCc1[nH+]nns1	N	203.4
CCc1n[nH+]ns1	N	201.8
CCc1nn[nH+]s1	N	194.6

CCc1noc(O)n1:

ion formed	atom	proton affinity (kcal/mol)
CCc1noc(O)[nH+]1	N	205.2
CCc1nc(O)o[nH+]1	N	202.3
CCc1noc([OH2+])n1	O	149.4

CCc1noc2c1CC2:

ion formed	atom	proton affinity (kcal/mol)
CCc1[nH+]oc2c1CC2	N	215.8

CCc1nsc(NN)n1:

ion formed	atom	proton affinity (kcal/mol)
CCc1nc(NN)s[nH+]1	N	225.2
CCc1nsc(NN)[nH+]1	N	221.8
CCc1nsc(N[NH3+])n1	N	204.2
CCc1nsc([NH2+]N)n1	N	194.4

CCc1nsc(O)n1:

ion formed	atom	proton affinity (kcal/mol)
CCc1nc(O)s[nH+]1	N	211.1
CCc1nsc(O)[nH+]1	N	209.3
CCc1nsc([OH2+])n1	O	158.0